## Geometry and vibrations of CS[C@]1(C=O)SCN[C@]2(C=O)CCSCCC[C@H]12, C12H19NO2S3, calculated (gas phase, Å, at the energy minimum)

Frequencies (harmonic, cm-1): 68, 73, 86, 99, 105, 128, 140, 162, 174, 185, 208, 226, 241, 246, 262, 276, 292, 307, 326, 356, 363, 388, 392, 421, 433, 469, 506, 514, 576, 643, 656, 697, 705, 726, 737, 765, 788, 797, 856, 862, 879, 897, 905, 950, 971, 981, 986, 1016, 1021, 1023, 1041, 1065, 1096, 1108, 1116, 1141, 1155, 1175, 1200, 1233, 1238, 1252, 1275, 1290, 1303, 1325, 1333, 1340, 1350, 1363, 1385, 1388, 1396, 1401, 1410, 1466, 1469, 1479, 1482, 1484, 1492, 1492, 1503, 1517, 1740, 1762, 2977, 2992, 3011, 3021, 3023, 3046, 3050, 3053, 3061, 3074, 3082, 3096, 3101, 3105, 3114, 3119, 3148, 3153, 3506
Zero-point energy: 190.0 kcal/mol
Entropy at 298.15 K (vibrations below 60 cm^-1 counted as 60): 572.2 J/(mol K)
Rotational constants (GHz): 0.427, 0.321, 0.255

37
CS[C@]1(C=O)SCN[C@]2(C=O)CCSCCC[C@H]12
H -1.26 0.29 -3.58
O 2.32 -1.27 -2.18
H -2.24 -0.30 0.87
C -1.04 0.77 2.25
C -0.38 0.03 -0.16
C -1.18 -0.26 1.13
C -1.85 2.80 -0.96
H 2.32 -2.01 0.71
H -1.78 0.53 3.02
C 2.50 -0.04 1.45
H -0.01 -2.03 -2.75
H 0.09 1.01 -0.09
H 2.10 0.54 -1.34
O 0.26 1.32 -2.72
C 0.31 0.87 2.95
H -0.79 -3.45 -2.04
H 0.97 -1.54 1.72
C -0.53 -2.41 -1.86
H 0.62 -0.09 3.37
H 1.04 -2.95 -0.74
C 1.63 -1.18 0.93
C -1.31 0.07 -1.39
N 0.26 -2.31 -0.65
H -1.30 1.76 1.87
C 0.79 -0.99 -0.35
H -2.63 3.56 -0.93
H 3.24 0.27 0.71
S -2.10 -1.53 -1.69
C 1.81 -0.51 -1.39
S 1.68 1.50 1.93
H -1.16 3.02 -1.78
H 0.23 1.57 3.78
H -0.95 -1.26 1.49
C -0.70 0.58 -2.67
H 3.05 -0.41 2.31
H -1.31 2.81 -0.02
S -2.71 1.24 -1.23